Enthalpies of homolysis of C=C(C)C1CCC(=O)N1 (computed, isolated molecules, 298.15 K, from a machine-learned potential, ±2 kJ/mol)

| bond | radicals formed | enthalpy of homolysis (kJ/mol) |
| --- | --- | --- |
| C-H | C=C(C)[C]1CCC(=O)N1 + hydrogen atom, [H] | 334 |
| C-H | [CH2]C(=C)C1CCC(=O)N1 + hydrogen atom, [H] | 371 |
| C-C | C=[C]C + O=C1CC[CH]N1 | 389 |
| C-H | C=C(C)C1C[CH]C(=O)N1 + hydrogen atom, [H] | 399 |
| C-H | C=C(C)C1[CH]CC(=O)N1 + hydrogen atom, [H] | 410 |
| C-C | C=[C]C1CCC(=O)N1 + methyl radical, [CH3] | 421 |
| N-H | C=C(C)C1CCC(=O)[N]1 + hydrogen atom, [H] | 457 |
| C-H | [CH]=C(C)C1CCC(=O)N1 + hydrogen atom, [H] | 470 |